Bond dissociation enthalpies (calculated, isolated molecules, 298.15 K, some bonds left out, ±0.02 eV)

COC(=O)C1CCCCC1F:

bond: radicals formed | bond dissociation enthalpy (eV)
C-O: methyl radical, [CH3] + [O]C(=O)C1CCCCC1F | 3.832
C-O: methoxy radical, C[O] + O=[C]C1CCCCC1F | 4.374
C-C: CO[C]=O + FC1[CH]CCCC1 | 4.044
C-F: COC(=O)C1[CH]CCCC1 + fluorine atom, [F] | 5.008
C-H: [CH2]OC(=O)C1CCCCC1F + hydrogen atom, [H] | 4.320
C-H: COC(=O)[C]1CCCCC1F + hydrogen atom, [H] | 4.055
C-H: COC(=O)C1[CH]CCCC1F + hydrogen atom, [H] | 4.348
C-H: COC(=O)C1C[CH]CCC1F + hydrogen atom, [H] | 4.312
C-H: COC(=O)C1CC[CH]CC1F + hydrogen atom, [H] | 4.307
C-H: COC(=O)C1CCC[CH]C1F + hydrogen atom, [H] | 4.353
C-H: COC(=O)C1CCCC[C]1F + hydrogen atom, [H] | 4.311

COC(=O)C1CCCCC1N:

C-O: methyl radical, [CH3] + NC1CCCCC1C([O])=O | 3.812
C-O: methoxy radical, C[O] + NC1CCCCC1[C]=O | 4.361
C-C: CO[C]=O + NC1[CH]CCCC1 | 4.110
C-N: COC(=O)C1[CH]CCCC1 + amino radical, [NH2] | 3.840
C-H: [CH2]OC(=O)C1CCCCC1N + hydrogen atom, [H] | 4.310
C-H: COC(=O)[C]1CCCCC1N + hydrogen atom, [H] | 4.083
C-H: COC(=O)C1[CH]CCCC1N + hydrogen atom, [H] | 4.320
C-H: COC(=O)C1C[CH]CCC1N + hydrogen atom, [H] | 4.305
C-H: COC(=O)C1CC[CH]CC1N + hydrogen atom, [H] | 4.300
C-H: COC(=O)C1CCC[CH]C1N + hydrogen atom, [H] | 4.342
C-H: COC(=O)C1CCCC[C]1N + hydrogen atom, [H] | 3.994
N-H: COC(=O)C1CCCCC1[NH] + hydrogen atom, [H] | 4.402

COC(=O)C1CCCCC1N(C)C:

C-O: methyl radical, [CH3] + CN(C)C1CCCCC1C([O])=O | 3.495
C-O: methoxy radical, C[O] + CN(C)C1CCCCC1[C]=O | 4.367
C-C: CO[C]=O + CN(C)C1[CH]CCCC1 | 4.061
C-N: COC(=O)C1[CH]CCCC1 + C[N]C | 3.434
C-N: C[N]C1CCCCC1C(=O)OC + methyl radical, [CH3] | 3.365
C-H: COC(=O)[C]1CCCCC1N(C)C + hydrogen atom, [H] | 3.993
C-H: COC(=O)C1[CH]CCCC1N(C)C + hydrogen atom, [H] | 4.332
C-H: COC(=O)C1C[CH]CCC1N(C)C + hydrogen atom, [H] | 4.297
C-H: COC(=O)C1CC[CH]CC1N(C)C + hydrogen atom, [H] | 4.297
C-H: COC(=O)C1CCC[CH]C1N(C)C + hydrogen atom, [H] | 4.302
C-H: COC(=O)C1CCCC[C]1N(C)C + hydrogen atom, [H] | 4.047
C-H: [CH2]N(C)C1CCCCC1C(=O)OC + hydrogen atom, [H] | 3.968

COC(=O)C1CCCCC1OC(C)=O:

C-O: methyl radical, [CH3] + CC(=O)OC1CCCCC1C([O])=O | 3.812
C-O: methoxy radical, C[O] + CC(=O)OC1CCCCC1[C]=O | 4.362
C-C: CO[C]=O + CC(=O)OC1[CH]CCCC1 | 4.061
C-O: COC(=O)C1[CH]CCCC1 + CC([O])=O | 3.962
C-O: COC(=O)C1CCCCC1[O] + acetyl radical, C[C]=O | 4.388
C-C: COC(=O)C1CCCCC1O[C]=O + methyl radical, [CH3] | 4.078
C-H: [CH2]OC(=O)C1CCCCC1OC(C)=O + hydrogen atom, [H] | 4.311
C-H: COC(=O)[C]1CCCCC1OC(C)=O + hydrogen atom, [H] | 4.074
C-H: COC(=O)C1[CH]CCCC1OC(C)=O + hydrogen atom, [H] | 4.331
C-H: COC(=O)C1C[CH]CCC1OC(C)=O + hydrogen atom, [H] | 4.284
C-H: COC(=O)C1CC[CH]CC1OC(C)=O + hydrogen atom, [H] | 4.310
C-H: COC(=O)C1CCC[CH]C1OC(C)=O + hydrogen atom, [H] | 4.351
C-H: COC(=O)C1CCCC[C]1OC(C)=O + hydrogen atom, [H] | 4.341
C-H: [CH2]C(=O)OC1CCCCC1C(=O)OC + hydrogen atom, [H] | 4.276

COC(=O)C1CCCCC1S:

C-O: methyl radical, [CH3] + [O]C(=O)C1CCCCC1S | 3.830
C-O: methoxy radical, C[O] + O=[C]C1CCCCC1S | 4.382
C-C: CO[C]=O + SC1[CH]CCCC1 | 4.030
C-S: COC(=O)C1[CH]CCCC1 + sulfanyl radical, [SH] | 3.298
C-H: [CH2]OC(=O)C1CCCCC1S + hydrogen atom, [H] | 4.314
C-H: COC(=O)[C]1CCCCC1S + hydrogen atom, [H] | 3.953
C-H: COC(=O)C1[CH]CCCC1S + hydrogen atom, [H] | 4.332
C-H: COC(=O)C1C[CH]CCC1S + hydrogen atom, [H] | 4.324
C-H: COC(=O)C1CC[CH]CC1S + hydrogen atom, [H] | 4.304
C-H: COC(=O)C1CCC[CH]C1S + hydrogen atom, [H] | 4.335
C-H: COC(=O)C1CCCC[C]1S + hydrogen atom, [H] | 4.124
S-H: COC(=O)C1CCCCC1[S] + hydrogen atom, [H] | 3.824

COC(=O)C1CCCCC1S(C)(=O)=O:

C-O: methyl radical, [CH3] + CS(=O)(=O)C1CCCCC1C([O])=O | 3.878
C-O: methoxy radical, C[O] + CS(=O)(=O)C1CCCCC1[C]=O | 4.413
C-C: CO[C]=O + CS(=O)(=O)C1[CH]CCCC1 | 4.040
C-S: COC(=O)C1[CH]CCCC1 + C[S](=O)=O | 3.149
C-S: COC(=O)C1CCCCC1[S](=O)=O + methyl radical, [CH3] | 3.070
C-H: [CH2]OC(=O)C1CCCCC1S(C)(=O)=O + hydrogen atom, [H] | 4.365
C-H: COC(=O)[C]1CCCCC1S(C)(=O)=O + hydrogen atom, [H] | 3.894
C-H: COC(=O)C1[CH]CCCC1S(C)(=O)=O + hydrogen atom, [H] | 4.339
C-H: COC(=O)C1C[CH]CCC1S(C)(=O)=O + hydrogen atom, [H] | 4.317
C-H: COC(=O)C1CC[CH]CC1S(C)(=O)=O + hydrogen atom, [H] | 4.310
C-H: COC(=O)C1CCC[CH]C1S(C)(=O)=O + hydrogen atom, [H] | 4.324
C-H: COC(=O)C1CCCC[C]1S(C)(=O)=O + hydrogen atom, [H] | 4.200
C-H: [CH2]S(=O)(=O)C1CCCCC1C(=O)OC + hydrogen atom, [H] | 4.526